## Geometry, calculated (gas phase, Å, at the energy minimum)

### CCO/N=C\N1CC[C@@H]2CCCC[C@]21C(F)(F)F, C12H19F3N2O

Rotational constants (GHz): 0.791, 0.253, 0.241

37
CCO/N=C\N1CC[C@@H]2CCCC[C@]21C(F)(F)F
C -4.171 -2.032 2.564
C -2.776 -2.603 2.527
O -1.978 -1.716 1.756
N -0.661 -2.226 1.754
C 0.126 -1.545 1.002
N -0.091 -0.443 0.223
C -1.409 0.046 -0.244
C -1.077 1.171 -1.240
C 0.366 1.503 -0.894
C 1.222 2.396 -1.771
C 2.551 2.627 -1.042
C 3.230 1.330 -0.590
C 2.299 0.387 0.187
C 0.989 0.141 -0.564
C 1.239 -0.784 -1.778
F 0.103 -1.147 -2.384
F 2.023 -0.253 -2.725
F 1.836 -1.918 -1.381
H -4.172 -1.046 3.025
H -4.579 -1.944 1.558
H -4.823 -2.684 3.143
H -2.761 -3.593 2.066
H -2.350 -2.689 3.529
H 1.146 -1.902 1.023
H -1.977 0.412 0.605
H -1.974 -0.760 -0.707
H -1.731 2.029 -1.101
H -1.173 0.833 -2.269
H 0.335 1.984 0.091
H 1.381 1.959 -2.755
H 0.715 3.350 -1.921
H 2.349 3.243 -0.161
H 3.238 3.194 -1.671
H 4.078 1.574 0.050
H 3.638 0.811 -1.456
H 2.819 -0.544 0.410
H 2.019 0.841 1.140

### CCO/N=C/NC(=O)c1ncc(S(=O)(=O)N(C)C(=O)O)cc1Cl, C11H13ClN4O6S

Rotational constants (GHz): 0.408, 0.088, 0.080

36
CCO/N=C/NC(=O)c1ncc(S(=O)(=O)N(C)C(=O)O)cc1Cl
C 2.610 -5.607 -2.566
C 1.237 -5.631 -3.197
O 0.216 -5.223 -2.287
N 0.327 -3.848 -2.081
C -0.511 -3.474 -1.196
N -0.571 -2.132 -0.871
C -1.434 -1.659 0.072
O -2.206 -2.359 0.692
C -1.328 -0.164 0.265
N -0.415 0.443 -0.503
C -0.238 1.755 -0.416
C -0.982 2.532 0.465
S -0.688 4.263 0.579
O 0.041 4.650 -0.574
O -1.929 4.893 0.917
N 0.306 4.428 1.881
C 1.707 4.018 1.691
C -0.136 4.406 3.240
O 0.623 4.089 4.107
O -1.386 4.779 3.472
C -1.936 1.931 1.270
C -2.120 0.555 1.173
Cl -3.318 -0.145 2.176
H 3.352 -5.974 -3.275
H 2.879 -4.593 -2.279
H 2.633 -6.241 -1.681
H 0.947 -6.642 -3.477
H 1.195 -4.995 -4.082
H -1.191 -4.133 -0.672
H 0.035 -1.473 -1.336
H 0.498 2.205 -1.068
H 2.307 4.549 2.420
H 1.826 2.947 1.852
H 2.009 4.292 0.688
H -1.821 5.052 2.644
H -2.541 2.507 1.956

### CCO/N=C\c1cccc2nc(N(C)C)oc12, C12H15N3O2

Rotational constants (GHz): 1.091, 0.221, 0.185

32
CCO/N=C\c1cccc2nc(N(C)C)oc12
C 2.676 3.909 3.180
C 1.748 2.780 3.551
O 1.341 2.159 2.332
N 0.471 1.124 2.636
C 0.055 0.487 1.602
C 0.331 0.652 0.176
C 1.132 1.628 -0.443
C 1.298 1.660 -1.829
C 0.691 0.736 -2.678
C -0.104 -0.236 -2.087
N -0.826 -1.296 -2.638
C -1.373 -1.857 -1.605
N -2.240 -2.894 -1.597
C -2.411 -3.591 -2.858
C -2.379 -3.701 -0.399
O -1.082 -1.302 -0.387
C -0.258 -0.246 -0.706
H 3.552 3.533 2.655
H 2.168 4.628 2.540
H 3.008 4.425 4.080
H 0.863 3.142 4.076
H 2.244 2.039 4.178
H -0.623 -0.315 1.865
H 1.624 2.363 0.168
H 1.924 2.432 -2.253
H 0.828 0.771 -3.748
H -3.340 -4.154 -2.816
H -2.456 -2.867 -3.664
H -1.584 -4.279 -3.054
H -3.340 -4.208 -0.435
H -1.587 -4.453 -0.324
H -2.350 -3.069 0.482

### CCO/N=C/c1ccoc1/C=N/O, C8H10N2O3

Rotational constants (GHz): 1.101, 0.413, 0.310

23
CCO/N=C/c1ccoc1/C=N/O
C 3.200 -0.865 2.139
C 2.309 -1.989 1.661
O 0.966 -1.553 1.450
N 0.922 -0.800 0.284
C -0.251 -0.318 0.101
C -0.497 0.476 -1.085
C 0.432 0.783 -2.133
C -0.243 1.542 -3.026
O -1.527 1.739 -2.625
C -1.674 1.084 -1.437
C -2.991 1.185 -0.857
N -3.252 0.651 0.276
O -4.586 0.878 0.616
H 4.208 -1.236 2.319
H 3.248 -0.079 1.389
H 2.815 -0.442 3.065
H 2.683 -2.428 0.736
H 2.220 -2.772 2.412
H -1.055 -0.495 0.807
H 1.457 0.466 -2.190
H 0.030 2.001 -3.957
H -3.751 1.727 -1.412
H -4.663 0.445 1.469